## Electron affinities of radicals (computed, gas phase, 298.15 K, from a machine-learned potential, ±3 kJ/mol)

{"radical": "CS(=O)(=O)[C](O)NC(=O)c1ccccc1", "anion": "CS(=O)(=O)[C-](O)NC(=O)c1ccccc1", "electron_affinity_kj_per_mol": 168}
{"radical": "CS(=O)(=O)[C](NC(=O)c1ccccc1)C1CC1", "anion": "CS(=O)(=O)[C-](NC(=O)c1ccccc1)C1CC1", "electron_affinity_kj_per_mol": 193}
{"radical": "CS(=O)(=O)[CH]NC(=O)c1ccccc1", "anion": "CS(=O)(=O)[CH-]NC(=O)c1ccccc1", "electron_affinity_kj_per_mol": 200}
{"radical": "CS(=O)(=O)[C](S)NC(=O)c1ccccc1", "anion": "CS(=O)(=O)[C-](S)NC(=O)c1ccccc1", "electron_affinity_kj_per_mol": 210}
{"radical": "CS[C](C#N)NC(=O)c1ccccc1", "anion": "CS[C-](C#N)NC(=O)c1ccccc1", "electron_affinity_kj_per_mol": 214}
{"radical": "CS(=O)(=O)[C](F)NC(=O)c1ccccc1", "anion": "CS(=O)(=O)[C-](F)NC(=O)c1ccccc1", "electron_affinity_kj_per_mol": 238}
{"radical": "CS(=O)(=O)[C](Cl)NC(=O)c1ccccc1", "anion": "CS(=O)(=O)[C-](Cl)NC(=O)c1ccccc1", "electron_affinity_kj_per_mol": 246}
{"radical": "[CH2]S(=O)(=O)C(NC(=O)c1ccccc1)C1CC1", "anion": "[CH2-]S(=O)(=O)C(NC(=O)c1ccccc1)C1CC1", "electron_affinity_kj_per_mol": 249}
{"radical": "[CH2]S(=O)(=O)CNC(=O)c1ccccc1", "anion": "[CH2-]S(=O)(=O)CNC(=O)c1ccccc1", "electron_affinity_kj_per_mol": 249}
{"radical": "[CH2]S(=O)(=O)C(O)NC(=O)c1ccccc1", "anion": "[CH2-]S(=O)(=O)C(O)NC(=O)c1ccccc1", "electron_affinity_kj_per_mol": 268}
{"radical": "CS(=O)(=O)[C](NC(=O)c1ccccc1)C(=O)O", "anion": "CS(=O)(=O)[C-](NC(=O)c1ccccc1)C(=O)O", "electron_affinity_kj_per_mol": 275}
{"radical": "[CH2]S(=O)(=O)C(S)NC(=O)c1ccccc1", "anion": "[CH2-]S(=O)(=O)C(S)NC(=O)c1ccccc1", "electron_affinity_kj_per_mol": 275}
{"radical": "[CH2]S(=O)(=O)C(F)NC(=O)c1ccccc1", "anion": "[CH2-]S(=O)(=O)C(F)NC(=O)c1ccccc1", "electron_affinity_kj_per_mol": 279}
{"radical": "[CH2]S(=O)(=O)C(Cl)NC(=O)c1ccccc1", "anion": "[CH2-]S(=O)(=O)C(Cl)NC(=O)c1ccccc1", "electron_affinity_kj_per_mol": 288}
{"radical": "CS(=O)(=O)[C](C#N)NC(=O)c1ccccc1", "anion": "CS(=O)(=O)[C-](C#N)NC(=O)c1ccccc1", "electron_affinity_kj_per_mol": 288}
{"radical": "CS(=O)(=O)[C](NC(=O)c1ccccc1)C(F)(F)F", "anion": "CS(=O)(=O)[C-](NC(=O)c1ccccc1)C(F)(F)F", "electron_affinity_kj_per_mol": 289}
{"radical": "[CH2]S(=O)(=O)C(NC(=O)c1ccccc1)C(F)(F)F", "anion": "[CH2-]S(=O)(=O)C(NC(=O)c1ccccc1)C(F)(F)F", "electron_affinity_kj_per_mol": 290}
{"radical": "[CH2]S(=O)(=O)C(NC(=O)c1ccccc1)C(=O)O", "anion": "[CH2-]S(=O)(=O)C(NC(=O)c1ccccc1)C(=O)O", "electron_affinity_kj_per_mol": 293}
{"radical": "COC[N]C(=O)c1ccccc1", "anion": "COC[N-]C(=O)c1ccccc1", "electron_affinity_kj_per_mol": 299}
{"radical": "[CH2]S(=O)(=O)C(C#N)NC(=O)c1ccccc1", "anion": "[CH2-]S(=O)(=O)C(C#N)NC(=O)c1ccccc1", "electron_affinity_kj_per_mol": 305}
{"radical": "CS(=O)(=O)C([S])NC(=O)c1ccccc1", "anion": "CS(=O)(=O)C([S-])NC(=O)c1ccccc1", "electron_affinity_kj_per_mol": 314}
{"radical": "COC([O])NC(=O)c1ccccc1", "anion": "COC([O-])NC(=O)c1ccccc1", "electron_affinity_kj_per_mol": 317}
{"radical": "COC(O)[N]C(=O)c1ccccc1", "anion": "COC(O)[N-]C(=O)c1ccccc1", "electron_affinity_kj_per_mol": 350}
{"radical": "CS(=O)(=O)C([N]C(=O)c1ccccc1)C1CC1", "anion": "CS(=O)(=O)C([N-]C(=O)c1ccccc1)C1CC1", "electron_affinity_kj_per_mol": 360}
{"radical": "CS(=O)(=O)C[N]C(=O)c1ccccc1", "anion": "CS(=O)(=O)C[N-]C(=O)c1ccccc1", "electron_affinity_kj_per_mol": 360}
{"radical": "CSC(C#N)[N]C(=O)c1ccccc1", "anion": "CSC(C#N)[N-]C(=O)c1ccccc1", "electron_affinity_kj_per_mol": 361}
{"radical": "CS(=O)(=O)C(S)[N]C(=O)c1ccccc1", "anion": "CS(=O)(=O)C(S)[N-]C(=O)c1ccccc1", "electron_affinity_kj_per_mol": 373}
{"radical": "CS(=O)(=O)C(F)[N]C(=O)c1ccccc1", "anion": "CS(=O)(=O)C(F)[N-]C(=O)c1ccccc1", "electron_affinity_kj_per_mol": 388}
{"radical": "CS(=O)(=O)C(Cl)[N]C(=O)c1ccccc1", "anion": "CS(=O)(=O)C(Cl)[N-]C(=O)c1ccccc1", "electron_affinity_kj_per_mol": 389}
{"radical": "CS(=O)(=O)C([N]C(=O)c1ccccc1)C(F)(F)F", "anion": "CS(=O)(=O)C([N-]C(=O)c1ccccc1)C(F)(F)F", "electron_affinity_kj_per_mol": 398}
{"radical": "CS(=O)(=O)C(C#N)[N]C(=O)c1ccccc1", "anion": "CS(=O)(=O)C(C#N)[N-]C(=O)c1ccccc1", "electron_affinity_kj_per_mol": 403}
{"radical": "CS(=O)(=O)C([N]C(=O)c1ccccc1)C(=O)O", "anion": "CS(=O)(=O)C([N-]C(=O)c1ccccc1)C(=O)O", "electron_affinity_kj_per_mol": 414}
{"radical": "CS(=O)(=O)C(NC(=O)c1ccccc1)C([O])=O", "anion": "CS(=O)(=O)C(NC(=O)c1ccccc1)C(=O)[O-]", "electron_affinity_kj_per_mol": 445}